# Computed electron affinities of radicals (gas phase, 298.15 K, ±0.5 kcal/mol)

radical        anion           electron affinity (kcal/mol)
[O]c1cccnc1S   [O-]c1cccnc1S   62.5
Oc1cccnc1[S]   Oc1cccnc1[S-]   66.1
[O]c1ncccc1Br  [O-]c1ncccc1Br  70.0
[S]c1cccnc1S   [S-]c1cccnc1S   66.8
[S]c1ncccc1S   [S-]c1ncccc1S   68.0